Calculated reaction energies (isolated molecules, 298.15 K, ±3 kJ/mol):

reaction                                                                       heat of reaction (kJ/mol)  Gibbs energy of reaction (kJ/mol)
[SiH3]C(=S)CCl + hydrogen chloride, Cl -> CC([SiH3])=S + chlorine, ClCl        111                        107
hydrogen cyanide, C#N + CCC(=S)CC -> CCC(=S)CC#N + methane, C                  -31                        -31
CC(Cl)C(=S)CC#N + hydrogen chloride, Cl -> CCC(=S)CC#N + chlorine, ClCl        119                        115
NC(=O)CC(=S)CCCl + hydrogen chloride, Cl -> CCC(=S)CC(N)=O + chlorine, ClCl    117                        115
CCC(=S)C(Cl)C(N)=O + hydrogen chloride, Cl -> CCC(=S)CC(N)=O + chlorine, ClCl  108                        107
ethane, CC + CC(=O)CCC(C)=S -> CCC(=S)CCC(C)=O + methane, C                    -11                        -6
CCC(=S)CCC(C)=NO + water, O -> CCC(=S)CCC(C)=O + hydroxylamine, NO             34                         26
COCCC(=S)C(C)Cl + hydrogen chloride, Cl -> CCC(=S)CCOC + chlorine, ClCl        120                        117
CCC(=S)C(Cl)COC + hydrogen chloride, Cl -> CCC(=S)CCOC + chlorine, ClCl        110                        108
CCC(=S)CN(C)CCl + hydrogen chloride, Cl -> CCC(=S)CN(C)C + chlorine, ClCl      141                        139
CN(C)CC(=S)CCCl + hydrogen chloride, Cl -> CCC(=S)CN(C)C + chlorine, ClCl      119                        116